Geometry of C=C[C@@H](C#N)OC/C=C/C(F)(F)F, C8H8F3NO (calculated, isolated molecules, Å, at the energy minimum)

Rotational constants (GHz): 1.865, 0.288, 0.275

21
C=C[C@@H](C#N)OC/C=C/C(F)(F)F
O 0.27 0.79 -0.01
H 2.47 -0.03 -1.33
H 1.37 2.20 -0.89
C 0.78 1.33 -1.21
C 1.67 0.37 -1.94
N -1.18 2.20 -2.73
H 0.74 0.40 -3.83
F -1.50 -0.08 4.40
H 2.24 -0.68 -3.67
F -1.85 -1.99 3.46
H 0.17 0.40 2.36
C -0.95 -1.00 3.59
H -0.15 -1.08 -0.80
H -1.52 0.04 -0.73
F 0.10 -1.51 4.25
C -0.62 -0.29 -0.19
C -0.31 1.84 -2.07
C 1.54 0.01 -3.21
H -1.72 -1.66 1.11
C -0.54 -0.41 2.29
C -1.01 -0.85 1.13